Electron affinities of radicals (computed, isolated molecules, 298.15 K, ±0.5 kcal/mol)

| radical | anion | electron affinity (kcal/mol) |
| --- | --- | --- |
| N#CCC=NC[CH]C(=O)O | N#CCC=NC[CH-]C(=O)O | 54.6 |
| N#C[CH]C=NCCC(=O)O | N#C[CH-]C=NCCC(=O)O | 72.8 |
| N#CCC=NCCC([O])=O | N#CCC=NCCC(=O)[O-] | 88.7 |